**Enthalpies of isomers (computed, isolated molecules, 298.15 K, machine-learned potential, ±0.3 kcal/mol)**

C2H3BrOS

| isomer | enthalpy above the lowest of these (kcal/mol) |
| --- | --- |
| O=C(S)CBr | 0.6 |
| O=C(Br)CS | 0.0 |
| S[C@H]1O[C@@H]1Br | 32.1 |

C11H13Cl2F3O4S

| isomer | enthalpy above the lowest of these (kcal/mol) |
| --- | --- |
| CC(=O)[C@]1(S(C)(=O)=O)C[C@]2(Cl)C[C@H](OC(F)(F)F)[C@@H](Cl)[C@@H]21 | 0.0 |
| CC(=O)[C@]1(S(C)(=O)=O)C[C@]2(Cl)C[C@@H](OC(F)(F)F)[C@@H](Cl)[C@H]21 | 38.8 |
| CC(=O)[C@]1(S(C)(=O)=O)C[C@]2(Cl)C[C@@H](OC(F)(F)F)[C@H](Cl)[C@@H]21 | 5.2 |
| CC(=O)[C@]1(S(C)(=O)=O)C[C@]2(Cl)C[C@H](OC(F)(F)F)[C@H](Cl)[C@@H]21 | 6.8 |